## Calculated vibrations of CO[C@@]1(Cn2cncn2)S[C@@H]1C(C)=O, C8H11N3O2S (gas phase, harmonic)

Vibrational wavenumbers, cm⁻¹: 48, 52, 77, 85, 91, 121, 141, 169, 196, 236, 265, 283, 300, 333, 407, 411, 488, 575, 621, 656, 690, 694, 706, 816, 831, 862, 898, 906, 956, 970, 989, 998, 1036, 1057, 1097, 1165, 1170, 1181, 1186, 1209, 1235, 1266, 1291, 1309, 1348, 1367, 1385, 1398, 1403, 1470, 1474, 1485, 1488, 1490, 1508, 1512, 1552, 1780, 3020, 3044, 3086, 3095, 3119, 3153, 3160, 3166, 3169, 3260, 3271
Zero-point energy: 510 kJ/mol
Entropy at 298.15 K (vibrations below 60 cm^-1 counted as 60): 497.7 J/(mol K)
Rotational constants (GHz): 0.847, 0.565, 0.400